# Torsional energies (calculated, isolated molecules, the rest relaxed at each angle, atoms numbered as in the SMILES, hydrogens last, ±0.1 kcal/mol)

## C=CC(=C)C1CCC1

C1-C2-C3-C4 angle (degrees): relative energy (kcal/mol)
0: 3.2
60: 3.1
120: 4.7
180: 0.0
240: 4.7
300: 3.1

## O=C1OC[C@@H]1CCl

C4-C5-C6-Cl7 angle (degrees): relative energy (kcal/mol)
0: 3.9
60: 0.4
120: 3.4
180: 2.3
240: 6.5
300: 1.0